A distorted molecule: calculated positions (Å), displacements from the relaxed shape (Å), forces (eV/Å, ±0.009) and work on the way back, half of force times distance (eV); atoms in the order of the SMILES, hydrogens last

Nc1ccc([C@@H]2CC[C@H](OC(F)(F)F)C2=O)cc1:

Positions:
N1 -0.92 3.12 -3.74
C2 -0.64 2.05 -2.89
C3 -1.55 1.65 -1.92
C4 -1.30 0.54 -1.12
C5 -0.13 -0.20 -1.27
C6 0.22 -1.39 -0.39
C7 -0.91 -1.94 0.48
C8 -0.82 -1.17 1.80
C9 0.57 -0.82 1.91
O10 1.12 -0.03 2.85
C11 1.40 -0.35 4.12
F12 1.70 0.76 4.77
F13 2.43 -1.20 4.22
F14 0.37 -0.94 4.74
C15 1.28 -0.96 0.63
O16 2.38 -0.56 0.40
C17 0.78 0.20 -2.25
C18 0.53 1.31 -3.05
H19 -1.55 3.80 -3.35
H20 -0.10 3.57 -4.12
H21 -2.47 2.20 -1.79
H22 -2.03 0.26 -0.38
H23 0.66 -2.16 -1.02
H24 -0.74 -3.00 0.67
H25 -1.89 -1.85 0.01
H26 -1.35 -1.65 2.62
H27 -1.19 -0.15 1.69
H28 1.05 -2.06 2.43
H29 1.71 -0.35 -2.37
H30 1.25 1.59 -3.81

Displacements:
N1 0.00 0.00 0.00
C2 0.00 0.00 0.00
C3 0.00 0.00 0.00
C4 0.00 0.00 0.00
C5 0.00 0.00 0.00
C6 0.00 0.00 0.00
C7 0.00 0.00 0.00
C8 0.00 0.00 0.00
C9 -0.11 0.29 -0.12
O10 0.00 0.00 0.00
C11 0.00 0.00 0.00
F12 0.00 0.00 0.00
F13 0.00 0.00 0.00
F14 0.00 0.00 0.00
C15 0.00 0.00 0.00
O16 0.00 0.00 0.00
C17 0.00 0.00 0.00
C18 0.00 0.00 0.00
H19 0.00 0.00 0.00
H20 0.00 0.00 0.00
H21 0.00 0.00 0.00
H22 0.00 0.00 0.00
H23 0.00 0.00 0.00
H24 0.00 0.00 0.00
H25 0.00 0.00 0.00
H26 0.00 0.00 0.00
H27 0.00 0.00 0.00
H28 0.00 0.00 0.00
H29 0.00 0.00 0.00
H30 0.00 0.00 0.00

Forces:
N1 0.02 -0.03 0.02
C2 0.00 0.04 -0.04
C3 -0.03 0.01 -0.01
C4 -0.01 0.00 0.03
C5 0.04 0.03 0.17
C6 0.20 -0.71 -0.14
C7 0.12 0.04 -0.02
C8 -2.45 1.62 -0.77
C9 3.99 -7.56 3.55
O10 0.29 3.26 0.46
C11 -0.26 -0.66 0.10
F12 0.00 -0.09 -0.18
F13 -0.16 0.18 -0.14
F14 0.04 0.07 -0.12
C15 -0.59 1.77 -1.07
O16 0.55 -0.31 -0.01
C17 0.04 0.02 -0.03
C18 0.03 -0.05 0.00
H19 -0.01 0.01 0.00
H20 -0.01 -0.01 0.00
H21 0.00 -0.01 0.00
H22 0.01 0.00 0.00
H23 -0.09 -0.03 -0.05
H24 0.05 0.02 0.06
H25 -0.01 0.03 0.04
H26 0.47 0.06 0.17
H27 -1.35 0.05 -0.22
H28 -0.88 2.21 -1.82
H29 0.00 0.01 0.01
H30 -0.01 0.00 0.01

Work:
N1 0.00
C2 0.00
C3 0.00
C4 0.00
C5 0.00
C6 0.00
C7 0.00
C8 0.00
C9 1.53
O10 0.00
C11 0.00
F12 0.00
F13 0.00
F14 0.00
C15 0.00
O16 0.00
C17 0.00
C18 0.00
H19 0.00
H20 0.00
H21 0.00
H22 0.00
H23 0.00
H24 0.00
H25 0.00
H26 0.00
H27 0.00
H28 0.00
H29 0.00
H30 0.00

Sum of the work: 1.53 eV. Energy above the relaxed shape: 1.91 eV